**Geometry, calculated (isolated molecules, Å, at the energy minimum)**

24
C9H12N2O
C -0.3569 2.6808 1.1754
C 1.1090 -1.9131 -0.3057
O 1.2732 0.4291 1.2673
H -0.7713 -0.9079 -0.7222
H 1.5789 -2.3388 -2.3843
C 0.5421 -2.6417 0.9071
H 2.1281 -1.5984 -0.0727
C 0.4427 0.4386 0.3824
H 0.5687 -0.2470 -1.5946
N -1.3487 1.6159 -0.7381
C -2.1154 3.6665 -0.0549
H 1.1328 -3.5280 1.1370
C 0.2903 -0.6697 -0.6240
C 1.1394 -2.8344 -1.5186
H -2.8231 4.4599 -0.2490
H -0.4818 -2.9656 0.7080
C -1.2175 3.7390 1.0105
H -1.2104 4.5950 1.6687
H 0.5372 -2.0025 1.7879
H 0.1288 -3.1467 -1.7883
H 0.3822 2.6266 1.9603
H 1.7210 -3.7319 -1.3102
N -2.1809 2.6431 -0.9024
C -0.4686 1.6313 0.2602

Structure: CC(C)CC(=O)c1cccnn1

56
C19H33NO2S
H -5.1308 -0.5519 1.7164
C 2.3099 1.2168 2.4769
H -1.9788 -3.6815 -0.9022
C 3.9845 -0.0533 1.2815
C 0.0521 1.0128 -2.9390
H 3.0004 4.7761 -0.7873
H -1.8443 0.2807 3.2500
H -0.8002 1.6854 -2.7977
H 1.3402 3.4239 -1.8235
C 2.2026 2.8932 -1.4096
C -0.3530 -1.5171 -1.1995
H 1.5938 2.0293 2.3793
S 0.6399 -2.9785 -1.7506
H 4.7298 0.2298 2.0227
H 0.4505 -0.9045 -3.8212
H 0.7261 1.5045 -3.6422
H -2.9828 -3.1280 0.4334
H -4.4124 0.5289 0.5232
H -2.9331 -1.6083 2.1115
H -0.2023 -3.5743 0.8135
H 3.5418 -1.0112 1.5710
H -1.1554 -2.7046 2.0067
C 2.0786 0.8054 0.1408
C -0.5105 -2.5816 1.1365
H 2.9119 2.7655 -2.2318
C -4.3346 -0.4615 0.9768
C 0.7465 0.7574 -1.6424
H 1.5669 -2.9118 -0.7890
H 3.9351 2.5139 0.5586
O 4.1136 3.3296 0.0611
C -1.1867 -1.1277 -2.4443
C -2.9647 -0.6288 1.6276
C -1.8222 -0.5302 0.6013
H 4.4720 -0.1647 0.3161
H -0.9762 -0.0220 1.0705
C -1.2824 -1.8602 0.0260
C 1.7282 1.5488 -0.9430
C -0.4177 -0.3297 -3.4951
C -2.7807 0.4291 2.7113
C -2.4043 -2.7961 -0.4285
H 3.0530 1.4889 3.2245
H 2.1675 3.8971 0.4937
H -1.5891 -2.0371 -2.8921
H -2.0426 -0.5353 -2.1144
H -2.1528 0.1279 -0.2071
H -3.5983 0.4041 3.4324
H 0.3702 -2.0226 1.4448
O 1.3782 -0.3820 0.1671
H -4.5139 -1.2010 0.1988
C 2.8473 3.7860 -0.3595
H -2.7564 1.4266 2.2669
C 0.5682 -0.3792 -0.9289
N 2.9819 1.0114 1.1921
H 1.7833 0.3165 2.8111
H -1.0578 -0.1790 -4.3649
H -3.0901 -2.3254 -1.1301

Structure: CC(C)CC(C)(C)[C@@]1(S)CCCc2c1oc(N(C)C)c2CCO

54
C16H35OPSi
H -3.1782 1.5167 1.2733
H 0.4516 -0.0328 -1.1372
C -4.1069 0.2239 -1.5700
H -0.3355 1.4877 0.4882
C 1.6996 0.8819 -3.3479
H 3.9771 -1.0840 -0.3364
C 1.9169 2.3287 -1.3400
C 2.1928 0.9379 -1.9032
C -1.3928 -1.7636 2.6291
H -1.0949 1.8091 3.0831
H 2.0821 -2.6493 -0.1599
C 1.5872 -2.0086 0.5714
H 0.6203 1.0468 -3.3832
H 2.5913 0.3241 3.1552
H -4.0031 0.0037 1.6573
H 1.9088 -0.0872 -3.8021
H 1.3963 -0.9788 3.0315
H 3.2740 0.7752 -1.9120
H 3.8356 -0.8217 1.4003
H 0.3672 2.5986 2.4731
Si -1.5827 -0.4042 1.3592
H 1.8970 -2.3425 1.5606
C -0.1204 1.6292 2.6348
C 1.9755 -0.5493 0.3104
P -2.2737 0.1421 -1.6552
C 1.5304 -0.2096 -1.1307
H 1.6922 -1.1134 -1.7280
H 2.3104 3.0904 -2.0140
H -2.4616 -0.3653 -4.0257
H 2.1762 1.6519 -3.9548
H -1.0612 -1.6866 -0.6969
H 3.8590 0.5583 0.3021
H -0.6243 -2.4920 2.3758
C -3.1001 0.5885 1.8430
H -4.4734 0.8092 -2.4132
C 3.5013 -0.4641 0.4256
H -2.7000 -1.8337 -3.0532
C -2.1178 -0.9155 -3.1498
H 0.8418 2.4942 -1.2450
C 1.3662 0.4245 1.3413
H -2.3375 -2.2988 2.7441
H 1.8922 1.3715 1.1915
H -4.5541 -0.7713 -1.6085
H -1.0698 -1.1735 -3.3028
C 1.5842 0.0745 2.8179
H -1.1345 -1.3218 3.5934
C -0.1322 0.8202 1.3316
C -1.9277 -1.1200 -0.3503
H 0.5167 -2.1752 0.4796
H 2.3755 2.4877 -0.3662
H -3.0905 0.8451 2.9024
O 0.6369 0.8497 3.5556
H -2.7616 -1.8292 -0.2908
H -4.4217 0.7205 -0.6544

Structure: CC(C)CC(C)(C)[C@@H]1COC[C@@H]1[Si](C)(C)CP(C)C

42
C13H23NO4S
N 1.1088 2.0053 -0.9370
C 1.3840 -2.2458 -3.1713
O -0.6814 -0.2363 0.2416
H 1.4826 2.1702 -1.8645
H 1.9271 -1.3161 -3.3532
O -0.9824 3.4479 -1.0028
H 0.7940 2.7085 4.4586
H -0.2176 -2.9871 -1.9818
H -0.2969 -3.5761 0.5644
H 1.5378 -2.2099 1.8180
C 0.1277 2.9603 1.2588
H 0.3799 -1.1071 2.5543
C -1.7569 -0.0192 1.1378
C 0.0586 -1.4618 0.4316
C -0.8702 2.2034 1.7916
C -0.8765 -2.6537 0.5973
O -0.6474 2.0513 3.1211
H 0.9602 -2.5742 -4.1201
H 1.6887 -2.3810 -0.5600
H -2.6547 -0.5359 0.7871
H -1.5176 -0.3938 2.1352
H 0.4778 1.2070 -0.9097
C 0.9592 -1.3014 1.6522
H -1.5700 -0.8929 -1.9786
H -1.1190 -1.3605 -3.6231
H -2.9059 1.6401 1.8408
C 0.2889 -2.0293 -2.1310
S 0.3204 3.3529 -0.4185
C 0.5037 2.7239 3.4251
H -2.2314 1.8746 0.2249
H -0.2732 -0.0492 -2.8104
H 1.9191 3.8937 2.2437
H 2.1050 -2.9949 -2.8431
O 1.2378 4.4363 -0.5518
C 1.0290 3.2963 2.3207
C 0.9409 -1.6223 -0.8080
C -2.0269 1.4757 1.2157
H 1.4984 -0.6907 -0.9452
H -1.6157 -2.6865 -0.2017
C -0.7332 -1.0283 -2.6588
H -1.3986 -2.6243 1.5526
H 1.6458 -0.4692 1.4975

Structure: CC(C)CC(C)(C)OCCc1occc1S(N)(=O)=O

50
C18H27BrN4
C 1.7303 -2.9113 -1.2675
C 1.8365 -0.4672 -0.9617
H 0.1647 -3.0228 0.8145
C -1.3002 -0.4901 -1.0783
H 0.1345 1.1747 2.7989
H 2.1822 -0.5689 -1.9946
H -2.9885 0.3969 0.6328
H -0.0862 0.3234 0.4909
H -3.1870 0.4166 -1.5110
H -2.4692 3.0120 -0.1221
N -2.0633 0.4176 1.0392
C 2.7102 0.5174 1.2080
H 2.6858 -2.9905 -0.7488
H -0.3904 2.4366 0.1952
C 0.6964 -2.0713 0.7766
H 1.1984 -3.8506 -1.1178
N -2.5227 2.8708 3.6291
C -0.7755 -2.4065 -2.4306
H 0.0866 -1.3534 1.3183
H 3.5906 0.6498 1.8380
H -3.0719 3.5099 4.1707
C -2.5176 -0.3941 -1.7574
C -1.0318 0.5369 0.0081
C -2.8679 -1.2837 -2.7634
C 0.9498 -1.7175 -0.7017
H 3.7744 1.4293 -1.1887
C -1.9812 1.3500 2.0780
Br -4.7527 2.2885 1.9791
C -2.9901 2.1514 2.5578
H -1.8816 3.1454 -1.6498
H 2.3397 1.5105 0.9406
H 1.9390 -2.7916 -2.3303
H 1.6403 -2.2000 1.3077
C -1.2066 2.5622 3.8248
C 4.1507 0.4715 -0.8238
H 3.4559 -1.2401 0.2414
H 5.0160 0.6704 -0.1906
H -0.1151 -3.2107 -2.7128
N -2.0748 2.4958 -0.9018
C -1.9868 -2.2966 -3.1027
H -2.2324 -3.0034 -3.8831
N -0.8364 1.8863 -0.5313
H -3.8152 -1.1791 -3.2734
C 3.0580 -0.2656 -0.0555
C -0.8380 1.6279 2.8874
H 1.9472 0.0196 1.8042
C -0.3967 -1.5246 -1.4131
H 1.2500 0.4517 -0.9568
H 4.4828 -0.1066 -1.6859
H -0.6402 3.0236 4.6131

Structure: CC(C)CC(C)(C)c1ccccc1[C@@H](NN)Nc1cc[nH]c1Br

28
C8H16N4
C -1.4162 -0.5513 0.6190
H 1.0336 0.5247 2.1674
N -1.6229 -1.8185 1.0116
H 0.9723 -1.0883 1.4673
C -0.8373 -0.1168 -0.6948
H -1.6073 0.8486 -2.4697
C -0.3041 -1.3212 -1.4684
H 0.1535 -0.9842 -2.3980
H -2.7994 -0.1616 -1.6391
H -2.3536 1.4081 -0.9626
H 2.1697 2.4443 0.8008
C 2.5513 1.6832 0.1179
N -1.8455 0.2356 1.5819
N -2.1758 -1.8205 2.2394
H 2.0363 -0.2494 -0.6114
C 1.5255 -0.1496 1.4651
H 0.4353 1.4144 -1.4423
H 3.5424 1.3905 0.4633
H 2.5267 -0.3608 1.8410
N -2.3052 -0.5820 2.5667
H 2.6552 2.1382 -0.8673
H -1.4150 -2.6842 0.5482
H -1.1133 -2.0048 -1.7323
C 0.2583 0.9424 -0.4712
C 1.6095 0.4836 0.0801
H 0.4513 -1.8704 -0.9061
C -1.9745 0.5360 -1.4922
H -0.1510 1.7141 0.1858

Structure: CC(C)CC(C)(C)c1nnn[nH]1